Computed bond dissociation enthalpy by substituent (gas phase, 298.15 K, ±2 kJ/mol)

substituent	molecule	product	bond dissociation enthalpy (kJ/mol)
phenyl	O=C(Cc1ccccc1)c1cccc(O)c1	O=C(Cc1ccccc1)c1[c]ccc(O)c1 + [H]	471
amino	NCC(=O)c1cccc(O)c1	NCC(=O)c1[c]ccc(O)c1 + [H]	472
cyclopropyl	O=C(CC1CC1)c1cccc(O)c1	O=C(CC1CC1)c1[c]ccc(O)c1 + [H]	472
dimethylamino	CN(C)CC(=O)c1cccc(O)c1	CN(C)CC(=O)c1[c]ccc(O)c1 + [H]	472
isopropyl	CC(C)CC(=O)c1cccc(O)c1	CC(C)CC(=O)c1[c]ccc(O)c1 + [H]	472
vinyl	C=CCC(=O)c1cccc(O)c1	C=CCC(=O)c1[c]ccc(O)c1 + [H]	472
nitro	O=C(C[N+](=O)[O-])c1cccc(O)c1	O=C(C[N+](=O)[O-])c1[c]ccc(O)c1 + [H]	472
aminomethyl	NCCC(=O)c1cccc(O)c1	NCCC(=O)c1[c]ccc(O)c1 + [H]	473
H	CC(=O)c1cccc(O)c1	CC(=O)c1[c]ccc(O)c1 + [H]	473
cyano	N#CCC(=O)c1cccc(O)c1	N#CCC(=O)c1[c]ccc(O)c1 + [H]	473
hydroxymethyl	O=C(CCO)c1cccc(O)c1	O=C(CCO)c1[c]ccc(O)c1 + [H]	473
methoxycarbonyl	COC(=O)CC(=O)c1cccc(O)c1	COC(=O)CC(=O)c1[c]ccc(O)c1 + [H]	474

substituent	molecule	product	bond dissociation enthalpy (kJ/mol)
ethynyl	C#CCC[N+](=O)[O-]	C#C[CH2] + [CH2][N+](=O)[O-]	327
4-aminophenyl	Nc1ccc(CC[N+](=O)[O-])cc1	[CH2]c1ccc(N)cc1 + [CH2][N+](=O)[O-]	328
formyl	O=CCC[N+](=O)[O-]	[CH2]C=O + [CH2][N+](=O)[O-]	349
acetyl	CC(=O)CC[N+](=O)[O-]	[CH2]C(C)=O + [CH2][N+](=O)[O-]	359
chloro	O=[N+]([O-])CCCl	[CH2][N+](=O)[O-] + [CH2]Cl	365
dihydroxyboryl	O=[N+]([O-])CCB(O)O	[CH2][N+](=O)[O-] + [CH2]B(O)O	368
acetoxy	CC(=O)OCC[N+](=O)[O-]	[CH2]OC(C)=O + [CH2][N+](=O)[O-]	374
H	CC[N+](=O)[O-]	[CH3] + [CH2][N+](=O)[O-]	381
propargyl	C#CCCC[N+](=O)[O-]	C#CC[CH2] + [CH2][N+](=O)[O-]	384
benzyl	O=[N+]([O-])CCCc1ccccc1	[CH2][N+](=O)[O-] + [CH2]Cc1ccccc1	386

substituent	molecule	product	bond dissociation enthalpy (kJ/mol)
amino	NCC(=O)C(=O)CCCl	N[CH]C(=O)C(=O)CCCl + [H]	297
cyano	N#CCC(=O)C(=O)CCCl	N#C[CH]C(=O)C(=O)CCCl + [H]	373
methoxymethyl	COCCC(=O)C(=O)CCCl	COC[CH]C(=O)C(=O)CCCl + [H]	388
acetyl	CC(=O)CC(=O)C(=O)CCCl	CC(=O)[CH]C(=O)C(=O)CCCl + [H]	389
silyl	O=C(C[SiH3])C(=O)CCCl	O=C([CH][SiH3])C(=O)CCCl + [H]	392
H	CC(=O)C(=O)CCCl	[CH2]C(=O)C(=O)CCCl + [H]	398
carboxy	O=C(O)CC(=O)C(=O)CCCl	O=C(O)[CH]C(=O)C(=O)CCCl + [H]	401